Calculated conformers (isolated molecules, atoms numbered as in the SMILES, hydrogens last, ±0.1 kcal/mol):

**CN(C)[C@H]1C[C@H]2[C@@H](N1)[C@@H](CO)C[C@@H]2F**

| conformer | shape | energy above the lowest (kcal/mol) |
| --- | --- | --- |
| 1 | C1-N2-C4-C5 172°; C7-C9-C10-O11 70°; C9-C10-O11-H30 -49°; hydrogen bond O11-H···N8 1.98 Å | 0.00 |
| 2 | C1-N2-C4-C5 175°; C7-C9-C10-O11 -64°; C9-C10-O11-H30 59°; hydrogen bond O11-H···N8 1.97 Å | 1.12 |
| 3 | C1-N2-C4-C5 -49°; C7-C9-C10-O11 -70°; C9-C10-O11-H30 58°; hydrogen bond O11-H···N8 1.99 Å | 2.47 |
| 4 | C1-N2-C4-C5 83°; C7-C9-C10-O11 68°; C9-C10-O11-H30 -53°; hydrogen bond O11-H···N8 1.95 Å | 2.80 |
| 5 | C1-N2-C4-C5 178°; C7-C9-C10-O11 -175°; C9-C10-O11-H30 -178° | 3.23 |

**CN(C)[C@H]1C[C@@H]2[C@H](N1)[C@H](CO)C[C@H]2F**

| conformer | shape | energy above the lowest (kcal/mol) |
| --- | --- | --- |
| 1 | C1-N2-C4-C5 168°; C7-C9-C10-O11 -68°; C9-C10-O11-H30 51°; hydrogen bond O11-H···N8 1.95 Å | 0.00 |
| 2 | C1-N2-C4-C5 77°; C7-C9-C10-O11 -69°; C9-C10-O11-H30 49°; hydrogen bond O11-H···N8 1.97 Å | 0.03 |
| 3 | C1-N2-C4-C5 65°; C7-C9-C10-O11 -70°; C9-C10-O11-H30 53°; hydrogen bond O11-H···N8 2.00 Å | 0.60 |
| 4 | C1-N2-C4-C5 178°; C7-C9-C10-O11 -62°; C9-C10-O11-H30 70°; hydrogen bond O11-H···N8 2.19 Å | 2.51 |
| 5 | C1-N2-C4-C5 170°; C7-C9-C10-O11 69°; C9-C10-O11-H30 -59°; hydrogen bond O11-H···N8 1.98 Å | 3.10 |

**CN(C)[C@H]1C[C@H]2[C@H](O1)S[C@@](Cl)(NO)[C@@H]2C#N**

| conformer | shape | energy above the lowest (kcal/mol) |
| --- | --- | --- |
| 1 | C1-N2-C4-C5 -57°; S9-C10-N12-O13 -177°; C10-N12-O13-H29 53° | 0.00 |
| 2 | C1-N2-C4-C5 -58°; S9-C10-N12-O13 74°; C10-N12-O13-H29 -109° | 0.19 |
| 3 | C1-N2-C4-C5 -57°; S9-C10-N12-O13 51°; C10-N12-O13-H29 -53° | 0.33 |
| 4 | C1-N2-C4-C5 -57°; S9-C10-N12-O13 -173°; C10-N12-O13-H29 -129° | 1.18 |

**CN(C)[C@H]1C[C@@H]2[C@H](C#N)[C@](Cl)(NO)S[C@H]2O1**

| conformer | shape | energy above the lowest (kcal/mol) |
| --- | --- | --- |
| 1 | C1-N2-C4-C5 174°; C7-C10-N12-O13 66°; C10-N12-O13-H29 -120° | 0.00 |
| 2 | C1-N2-C4-C5 174°; C7-C10-N12-O13 48°; C10-N12-O13-H29 112° | 0.65 |
| 3 | C1-N2-C4-C5 -58°; C7-C10-N12-O13 -79°; C10-N12-O13-H29 115° | 1.88 |
| 4 | C1-N2-C4-C5 -59°; C7-C10-N12-O13 -180°; C10-N12-O13-H29 114° | 2.32 |
| 5 | C1-N2-C4-C5 75°; C7-C10-N12-O13 49°; C10-N12-O13-H29 111° | 3.74 |

**CN(C)[C@H]1C[C@@H]2C[C@H](C#Cc3cocn3)CC[C@@H]21**

| conformer | shape | energy above the lowest (kcal/mol) |
| --- | --- | --- |
| 1 | C1-N2-C4-C5 68° | 0.00 |
| 2 | C1-N2-C4-C5 68° | 0.03 |
| 3 | C1-N2-C4-C5 -47° | 1.52 |
| 4 | C1-N2-C4-C5 -48° | 1.54 |
| 5 | C1-N2-C4-C5 -171° | 2.28 |

**CN(C)[C@H]1C[C@H]2C[C@](P(C)C)(C(C)(C)C)C[C@H]21**

| conformer | shape | energy above the lowest (kcal/mol) |
| --- | --- | --- |
| 1 | C1-N2-C4-C5 66°; C7-C8-P9-C10 152°; C7-C8-C12-C13 -64° | 0.00 |
| 2 | C1-N2-C4-C5 -173°; C7-C8-P9-C10 -35°; C7-C8-C12-C13 -170° | 0.90 |
| 3 | C1-N2-C4-C5 -172°; C7-C8-P9-C10 -60°; C7-C8-C12-C13 -165° | 4.94 |